**Electron affinities of radicals, computed (gas phase, 298.15 K, machine-learned potential, ±0.02 eV)**

radical: anion | electron affinity (eV)
- N#C[CH]CC(C#N)N=O: N#C[CH-]CC(C#N)N=O | 2.382
- N#C[CH]C(CBr)N=O: N#C[CH-]C(CBr)N=O | 2.546
- N#CCC[C](C#N)N=O: N#CCC[C-](C#N)N=O | 3.103